Reaction enthalpies from bond strengths (calculated, isolated molecules, 298.15 K, bond dissociation enthalpies in kJ/mol, ±1.9 kJ/mol)

CSC1CCSC1 + Br → BrC1CCSC1 + CS; broken C-S in CSC1CCSC1 299, Br-H in Br 365; formed C-Br in BrC1CCSC1 291, S-H in CS 360; ΔH 664 - 651 = 13 kJ/mol